Relaxed molecules: computed positions (Å); atoms in no particular order

atom	x (Å)	y (Å)	z (Å)
F1	0.97	-1.60	4.32
H2	3.15	-1.39	-0.46
C3	1.85	-0.67	3.94
C4	-1.52	-0.64	-1.21
F5	1.59	0.43	4.65
H6	-3.21	-1.45	-0.17
H7	0.52	0.63	-3.55
C8	2.61	-1.09	1.59
F9	3.06	-1.10	4.31
C10	-2.86	-0.67	-0.84
C11	1.53	0.01	-0.29
C12	-3.75	0.28	-1.33
C13	-3.29	1.26	-2.20
H14	-0.01	1.40	0.23
H15	-1.60	2.05	-3.26
H16	-0.84	-1.38	-0.83
H17	2.41	0.23	-2.26
C18	1.46	0.22	-1.74
C19	-1.96	1.29	-2.58
H20	-4.79	0.25	-1.04
C21	-1.05	0.36	-2.07
H22	3.35	-1.77	1.97
C23	2.49	-0.87	0.22
C24	1.77	-0.41	2.46
C25	0.83	0.49	1.97
H26	0.19	1.03	2.66
H27	-3.98	2.00	-2.60
C28	0.36	0.41	-2.49
C29	0.71	0.70	0.61

Bonds of each atom but hydrogen, with their lengths:
F1: C3 1.34
C3: F1 1.34, F5 1.33, F9 1.34, C24 1.50
C4: C10 1.39, H16 1.07, C21 1.40
F5: C3 1.33
C8: H22 1.07, C23 1.39, C24 1.39
F9: C3 1.34
C10: C4 1.39, H6 1.09, C12 1.39
C11: C18 1.47, C23 1.40, C29 1.40
C12: C10 1.39, C13 1.39, H20 1.08
C13: C12 1.39, C19 1.38, H27 1.09
C18: C11 1.47, H17 1.08, C28 1.34
C19: C13 1.38, H15 1.08, C21 1.40
C21: C4 1.40, C19 1.40, C28 1.47
C23: H2 1.08, C8 1.39, C11 1.40
C24: C3 1.50, C8 1.39, C25 1.39
C25: C24 1.39, H26 1.09, C29 1.38
C28: H7 1.09, C18 1.34, C21 1.47
C29: C11 1.40, H14 1.07, C25 1.38

Double bond: C18=C28
Aromatic bonds: C4:C10, C4:C21, C8:C23, C8:C24, C10:C12, C11:C23, C11:C29, C12:C13, C13:C19, C19:C21, C24:C25, C25:C29

SMILES: FC(F)(F)c1ccc(/C=C\c2ccccc2)cc1

Atoms in the order of the SMILES: F9, C3, F1, F5, C24, C8, C23, C11, C18, C28, C21, C19, C13, C12, C10, C4, C29, C25

---

atom	x (Å)	y (Å)	z (Å)
H1	0.55	0.73	1.69
C2	1.90	-0.48	0.58
C3	-0.12	2.35	-0.18
H4	2.02	-1.07	-0.32
C5	-0.44	-3.24	2.74
H6	-0.94	-5.97	3.35
C7	-0.10	-1.99	2.39
C8	-0.49	3.18	-1.24
H9	0.12	-0.58	-1.83
C10	0.12	1.00	-0.37
H11	-0.67	4.23	-1.05
H12	-0.01	2.78	0.81
H13	3.86	-0.79	1.26
C14	-0.96	-5.85	2.27
S15	-1.59	-4.21	1.85
H16	-0.31	5.24	-3.08
C17	-1.21	4.74	-3.43
C18	-0.41	1.28	-2.72
O19	-1.00	3.36	-3.61
C20	-0.64	2.64	-2.51
H21	0.57	-1.42	3.02
H22	2.79	0.26	2.34
H23	0.02	-6.00	1.85
H24	-1.48	5.13	-4.41
C25	-0.04	0.47	-1.66
C26	2.90	-0.33	1.44
H27	-0.05	-3.66	3.66
H28	-1.66	-6.57	1.85
H29	-0.53	0.88	-3.71
H30	-2.03	4.93	-2.73
S31	-0.73	-1.17	0.98
C32	0.55	0.13	0.78

Bonds of each atom but hydrogen, with their lengths:
C2: H4 1.08, C26 1.33, C32 1.49
C3: C8 1.40, C10 1.38, H12 1.08
C5: C7 1.34, S15 1.75, H27 1.08
C7: C5 1.34, H21 1.08, S31 1.75
C8: C3 1.40, H11 1.08, C20 1.39
C10: C3 1.38, C25 1.40, C32 1.50
C14: H6 1.09, S15 1.81, H23 1.08, H28 1.09
S15: C5 1.75, C14 1.81
C17: H16 1.09, O19 1.41, H24 1.09, H30 1.09
C18: C20 1.40, C25 1.38, H29 1.07
O19: C17 1.41, C20 1.36
C20: C8 1.39, C18 1.40, O19 1.36
C25: H9 1.08, C10 1.40, C18 1.38
C26: C2 1.33, H13 1.08, H22 1.08
S31: C7 1.75, C32 1.84
C32: H1 1.09, C2 1.49, C10 1.50, S31 1.84

Double bonds: C2=C26, C5=C7
Aromatic bonds: C3:C8, C3:C10, C8:C20, C10:C25, C18:C20, C18:C25

SMILES: C=C[C@H](S/C=C\SC)c1ccc(OC)cc1

Atoms in the order of the SMILES: C26, C2, C32, S31, C7, C5, S15, C14, C10, C3, C8, C20, O19, C17, C18, C25

---

atom	x (Å)	y (Å)	z (Å)
Br1	0.36	-2.32	0.76
H2	-1.31	0.27	1.37
H3	1.12	0.40	1.51
C4	0.71	-0.73	-0.32
O5	-1.33	0.37	-0.69
C6	0.68	0.52	0.53
H7	1.20	1.32	-0.01
H8	1.62	-0.93	-0.87
C9	-0.49	-0.54	-1.24
H10	-1.05	1.88	0.66
C11	-0.82	0.82	0.58
O12	-0.69	-1.07	-2.29

Bonds of each atom but hydrogen, with their lengths:
Br1: C4 1.95
C4: Br1 1.95, C6 1.51, H8 1.08, C9 1.52
O5: C9 1.36, C11 1.44
C6: H3 1.08, C4 1.51, H7 1.10, C11 1.53
C9: C4 1.52, O5 1.36, O12 1.19
C11: H2 1.08, O5 1.44, C6 1.53, H10 1.09
O12: C9 1.19

Double bond: C9=O12

SMILES: O=C1OCC[C@H]1Br

Atoms in the order of the SMILES: O12, C9, O5, C11, C6, C4, Br1